**Proton affinities, calculated (gas phase, 298.15 K, machine-learned potential, ±2 kJ/mol)**

**NC(=O)OCCc1cc(N)cnn1**

| ion formed | atom | proton affinity (kJ/mol) |
| --- | --- | --- |
| NC(=O)OCCc1cc(N)cn[nH+]1 | N | 1021.2 |
| NC(=O)OCCc1cc(N)c[nH+]n1 | N | 977.1 |
| NC(=O)OCCc1cc([NH3+])cnn1 | N | 851.6 |

**CSCC(C)CN**

| ion formed | atom | proton affinity (kJ/mol) |
| --- | --- | --- |
| CSCC(C)C[NH3+] | N | 955.3 |
| C[SH+]CC(C)CN | S | 867.3 |

**O=C(O)CC1C(=O)NC1c1ccncc1**

| ion formed | atom | proton affinity (kJ/mol) |
| --- | --- | --- |
| O=C(O)CC1C(=O)NC1c1cc[nH+]cc1 | N | 947.8 |
| O=C(O)CC1C(=[OH+])NC1c1ccncc1 | O | 896.2 |

**C=CCS**

| ion formed | atom | proton affinity (kJ/mol) |
| --- | --- | --- |
| C=CC[SH2+] | S | 789.3 |

**C#CCOC(=O)NCOC(C)=O**

| ion formed | atom | proton affinity (kJ/mol) |
| --- | --- | --- |
| C#CCOC(=[OH+])NCOC(C)=O | O | 892.8 |

**C=CC1CCC(C=O)C1**

| ion formed | atom | proton affinity (kJ/mol) |
| --- | --- | --- |
| C=CC1CCC(C=[OH+])C1 | O | 834.3 |

**Oc1ncco1**

| ion formed | atom | proton affinity (kJ/mol) |
| --- | --- | --- |
| Oc1[nH+]cco1 | N | 886.6 |
| [OH2+]c1ncco1 | O | 652.6 |